Bond lengths and angles, calculated (gas phase, atoms numbered as in the SMILES, hydrogens last):

**COC(=O)[C@H]1[C@H](C(F)(F)F)N[C@@H]2CCCC[C@@]2(OC)[C@@H]1C(N)=O**

| bond | length (Å) |
| --- | --- |
| C1-O2 | 1.434 |
| O2-C3 | 1.352 |
| C3=O4 | 1.200 |
| C3-C5 | 1.512 |
| C5-C6 | 1.548 |
| C6-C7 | 1.518 |
| C7-F8 | 1.341 |
| C7-F9 | 1.330 |
| C7-F10 | 1.339 |
| C6-N11 | 1.449 |
| N11-C12 | 1.457 |
| C12-C13 | 1.519 |
| C13-C14 | 1.524 |
| C14-C15 | 1.524 |
| C15-C16 | 1.525 |
| C16-C17 | 1.525 |
| C17-O18 | 1.421 |
| O18-C19 | 1.421 |
| C17-C20 | 1.549 |
| C20-C21 | 1.524 |
| C21-N22 | 1.363 |
| C21=O23 | 1.214 |
| C20-C5 | 1.544 |
| C17-C12 | 1.546 |

| angle | value (degrees) |
| --- | --- |
| C1-O2-C3 | 114.0 |
| O2-C3-O4 | 123.3 |
| O2-C3-C5 | 111.3 |
| O4-C3-C5 | 125.4 |
| C3-C5-C6 | 112.8 |
| C3-C5-C20 | 110.6 |
| C6-C5-C20 | 107.2 |
| C5-C6-C7 | 112.0 |
| C5-C6-N11 | 114.3 |
| C7-C6-N11 | 107.5 |
| C6-C7-F8 | 111.5 |
| C6-C7-F9 | 111.9 |
| C6-C7-F10 | 111.4 |
| F8-C7-F9 | 107.1 |

**COC(=O)[C@H]1[C@H](C(N)=O)[C@]2(OC)CCCC[C@@H]2N[C@H]1C(F)(F)F**

| bond | length (Å) |
| --- | --- |
| C1-O2 | 1.432 |
| O2-C3 | 1.338 |
| C3=O4 | 1.203 |
| C3-C5 | 1.517 |
| C5-C6 | 1.529 |
| C6-C7 | 1.530 |
| C7-N8 | 1.359 |
| C7=O9 | 1.217 |
| C6-C10 | 1.551 |
| C10-O11 | 1.439 |
| O11-C12 | 1.419 |
| C10-C13 | 1.528 |
| C13-C14 | 1.524 |
| C14-C15 | 1.522 |
| C15-C16 | 1.523 |
| C16-C17 | 1.526 |
| C17-N18 | 1.463 |
| N18-C19 | 1.446 |
| C19-C20 | 1.533 |
| C20-F21 | 1.342 |
| C20-F22 | 1.342 |
| C20-F23 | 1.335 |
| C19-C5 | 1.534 |
| C17-C10 | 1.539 |

| angle | value (degrees) |
| --- | --- |
| C1-O2-C3 | 114.1 |
| O2-C3-O4 | 124.1 |
| O2-C3-C5 | 112.7 |
| O4-C3-C5 | 123.0 |
| C3-C5-C6 | 114.3 |
| C3-C5-C19 | 110.9 |
| C6-C5-C19 | 113.3 |
| C5-C6-C7 | 108.1 |
| C5-C6-C10 | 112.2 |
| C7-C6-C10 | 112.4 |
| C6-C7-N8 | 115.4 |
| C6-C7-O9 | 121.8 |
| N8-C7-O9 | 122.7 |
| C6-C10-O11 | 109.5 |

**COC(=O)[C@H]1[C@@H](C(F)(F)F)N[C@H]2CCCC[C@]2(OC)[C@H]1C(N)=O**

| bond | length (Å) |
| --- | --- |
| C1-O2 | 1.433 |
| O2-C3 | 1.331 |
| C3=O4 | 1.206 |
| C3-C5 | 1.517 |
| C5-C6 | 1.537 |
| C6-C7 | 1.531 |
| C7-F8 | 1.344 |
| C7-F9 | 1.339 |
| C7-F10 | 1.328 |
| C6-N11 | 1.443 |
| N11-C12 | 1.458 |
| C12-C13 | 1.520 |
| C13-C14 | 1.522 |
| C14-C15 | 1.522 |
| C15-C16 | 1.525 |
| C16-C17 | 1.530 |
| C17-O18 | 1.426 |
| O18-C19 | 1.424 |
| C17-C20 | 1.550 |
| C20-C21 | 1.533 |
| C21-N22 | 1.368 |
| C21=O23 | 1.213 |
| C20-C5 | 1.549 |
| C17-C12 | 1.553 |

| angle | value (degrees) |
| --- | --- |
| C1-O2-C3 | 114.7 |
| O2-C3-O4 | 124.1 |
| O2-C3-C5 | 113.5 |
| O4-C3-C5 | 122.4 |
| C3-C5-C6 | 117.6 |
| C3-C5-C20 | 110.3 |
| C6-C5-C20 | 107.2 |
| C5-C6-C7 | 116.0 |
| C5-C6-N11 | 114.8 |
| C7-C6-N11 | 109.9 |
| C6-C7-F8 | 111.2 |
| C6-C7-F9 | 109.9 |
| C6-C7-F10 | 114.3 |
| F8-C7-F9 | 106.7 |

**COC(=O)[C@H]1[C@@H](C(F)F)CN[C@]1(N)F**

| bond | length (Å) |
| --- | --- |
| C1-O2 | 1.435 |
| O2-C3 | 1.334 |
| C3=O4 | 1.208 |
| C3-C5 | 1.507 |
| C5-C6 | 1.535 |
| C6-C7 | 1.504 |
| C7-F8 | 1.361 |
| C7-F9 | 1.364 |
| C6-C10 | 1.551 |
| C10-N11 | 1.471 |
| N11-C12 | 1.429 |
| C12-N13 | 1.410 |
| C12-F14 | 1.407 |
| C12-C5 | 1.542 |

| angle | value (degrees) |
| --- | --- |
| C1-O2-C3 | 114.4 |
| O2-C3-O4 | 123.9 |
| O2-C3-C5 | 111.5 |
| O4-C3-C5 | 124.5 |
| C3-C5-C6 | 114.0 |
| C3-C5-C12 | 107.6 |
| C6-C5-C12 | 100.3 |
| C5-C6-C7 | 115.2 |
| C5-C6-C10 | 104.8 |
| C7-C6-C10 | 112.7 |
| C6-C7-F8 | 109.0 |
| C6-C7-F9 | 109.8 |
| F8-C7-F9 | 107.0 |
| C6-C10-N11 | 106.9 |